**Heats of reaction (computed, isolated molecules, 298.15 K, ±0.7 kcal/mol)**

reaction	ΔH (kcal/mol)
COC(=O)C1COC(NC(C)=O)C1 + water (O) → CC(=O)NC1CC(C(=O)O)CO1 + methanol (CO)	5.4
COC(=O)C1COC(NC(C)=O)C1 + methane (C) → CC(=O)NC1CC(C)CO1 + methyl formate (COC=O)	10.3
COC(=O)C1COC(NC(C)=O)C1 + chlorine (ClCl) → COC(=O)C1COC(NC(C)=O)C1Cl + hydrogen chloride (Cl)	-28.0
COC(=O)C1COC(NC(C)=O)C1 + water (O) → acetic acid (CC(=O)O) + COC(=O)C1COC(N)C1	3.5
COC(=O)C1COC(OC(C)=O)C1 + water (O) → CC(=O)OC1CC(C(=O)O)CO1 + methanol (CO)	5.2
COC(=O)C1COC(OC(C)=O)C1 + water (O) → acetic acid (CC(=O)O) + COC(=O)C1COC(O)C1	0.5
COC(=O)C1COC(OC(C)=O)C1 + chlorine (ClCl) → CC(=O)OC1CC(C(=O)OCCl)CO1 + hydrogen chloride (Cl)	-28.6
COC(=O)C1COC(OC(C)=O)C1 + chlorine (ClCl) → COC(=O)C1CC(OC(C)=O)OC1Cl + hydrogen chloride (Cl)	-31.6
COC(=O)C1COC(OC)C1 + water (O) → methanol (CO) + COC1CC(C(=O)O)CO1	5.0
COC(=O)C1COC(OC)C1 + methane (C) → COC1CC(C)CO1 + methyl formate (COC=O)	8.6
COC(=O)C1COC(OC)C1 + chlorine (ClCl) → COC1CC(C(=O)OCCl)CO1 + hydrogen chloride (Cl)	-26.3
COC(=O)C1COC(OC)C1 + chlorine (ClCl) → COC(=O)C1COC(OC)C1Cl + hydrogen chloride (Cl)	-28.6
COC(=O)C1COC(S)C1 + chlorine (ClCl) → COC(=O)C1COC(S)C1Cl + hydrogen chloride (Cl)	-27.5
COC(=O)C1COC(S)C1 + methane (C) → CC1COC(S)C1 + methyl formate (COC=O)	8.7
COC(=O)C1COC(S)C1 + chlorine (ClCl) → COC(=O)C1CC(S)OC1Cl + hydrogen chloride (Cl)	-32.2
COC(=O)C1COC(S)C1 + water (O) → methanol (CO) + O=C(O)C1COC(S)C1	5.1
COC(=O)C1COC(SC)C1 + hydrogen peroxide (OO) → COC(=O)C1COC(S(C)=O)C1 + water (O)	-51.1
COC(=O)C1COC(SC)C1 + chlorine (ClCl) → COC(=O)C1CC(SC)OC1Cl + hydrogen chloride (Cl)	-32.3
COC(=O)C1COC(SC)C1 + water (O) → methanol (CO) + CSC1CC(C(=O)O)CO1	5.1
COC(=O)C1COC(SC)C1 + chlorine (ClCl) → COC(=O)C1(Cl)COC(SC)C1 + hydrogen chloride (Cl)	-26.5
COC(=O)C1COC([N+](=O)[O-])C1 + chlorine (ClCl) → O=C(OCCl)C1COC([N+](=O)[O-])C1 + hydrogen chloride (Cl)	-27.7
COC(=O)C1COC([N+](=O)[O-])C1 + methane (C) → CC1COC([N+](=O)[O-])C1 + methyl formate (COC=O)	7.7
COC(=O)C1COC([N+](=O)[O-])C1 + 3 hydrogen ([H][H]) → COC(=O)C1COC(N)C1 + 2 water (O)	-108.1
COC(=O)C1COC([N+](=O)[O-])C1 + chlorine (ClCl) → COC(=O)C1COC([N+](=O)[O-])C1Cl + hydrogen chloride (Cl)	-26.5
COC(=O)C1COC(c2ccccc2)C1 + chlorine (ClCl) → COC(=O)C1(Cl)COC(c2ccccc2)C1 + hydrogen chloride (Cl)	-26.9
COC(=O)C1COC(c2ccccc2)C1 + chlorine (ClCl) → COC(=O)C1COC(c2ccccc2Cl)C1 + hydrogen chloride (Cl)	-29.4
COC(=O)C1COC(c2ccccc2)C1 + chlorine (ClCl) → COC(=O)C1COC(c2ccc(Cl)cc2)C1 + hydrogen chloride (Cl)	-29.1
COC(=O)C1COC(c2ccccc2)C1 + methane (C) → CC1COC(c2ccccc2)C1 + methyl formate (COC=O)	8.9
COC1CC(C(=O)O)CO1 + methylamine (CN) → CNC(=O)C1COC(OC)C1 + water (O)	-8.2
COC1CC(C(=O)O)CO1 + chlorine (ClCl) → COC1CC(C(=O)O)C(Cl)O1 + hydrogen chloride (Cl)	-32.5
COC1CC(C(=O)O)CO1 → COC1CCCO1 + carbon dioxide (O=C=O)	-6.1
COC1CC(C(=O)O)CO1 + methanol (CO) → COC(=O)C1COC(OC)C1 + water (O)	-5.0
COC1CC(C(C)C)CO1 + methane (C) → propane (CCC) + COC1CC(C)CO1	4.5
COC1CC(C(C)C)CO1 + chlorine (ClCl) → COC1CC(C(C)CCl)CO1 + hydrogen chloride (Cl)	-28.4
COC1CC(C(C)C)CO1 + chlorine (ClCl) → COC1(Cl)CC(C(C)C)CO1 + hydrogen chloride (Cl)	-34.3
COC1CC(C=O)CO1 + hydrogen peroxide (OO) → COC1CC(C(=O)O)CO1 + water (O)	-88.2
COC1CC(C=O)CO1 + hydrogen ([H][H]) → COC1CC(CO)CO1	-18.8
COC1CC(C=O)CO1 + methanol (CO) → COC1CC(C(O)OC)CO1	-12.4
COC1CC(C=O)CO1 + methane (C) → formaldehyde (C=O) + COC1CC(C)CO1	10.2
COC1CC(Cc2ccccc2)CO1 + methane (C) → COC1CC(C)CO1 + toluene (Cc1ccccc1)	3.2
COC1CC(Cc2ccccc2)CO1 + chlorine (ClCl) → COC1CC(Cc2ccc(Cl)cc2)CO1 + hydrogen chloride (Cl)	-29.5
COC1CC(Cc2ccccc2)CO1 + chlorine (ClCl) → COC1CC(Cl)(Cc2ccccc2)CO1 + hydrogen chloride (Cl)	-30.6
COC1CC(Cc2ccccc2)CO1 + chlorine (ClCl) → COC1CC(Cc2cccc(Cl)c2)CO1 + hydrogen chloride (Cl)	-29.7
COC1CC(Cl)CO1 + water (O) → COC1CC(O)CO1 + hydrogen chloride (Cl)	2.2
COC1CC(Cl)CO1 → COC1CC=CO1 + hydrogen chloride (Cl)	11.9
COC1CC(Cl)CO1 → COC1C=CCO1 + hydrogen chloride (Cl)	15.3
COC1CC(Cl)CO1 + chlorine (ClCl) → COC1CC(Cl)(Cl)CO1 + hydrogen chloride (Cl)	-26.9